Conformers, computed (gas phase, atoms numbered as in the SMILES, hydrogens last, ±0.4 kJ/mol)

FC(F)(F)O[C@H]1CCC[C@@H](SC[C@@H]2CSc3nsnc32)C1

{"conformer": "1", "shape": "F1-C2-O5-C6 62°; C2-O5-C6-C7 108°; C9-C10-S11-C12 -177°; C10-S11-C12-C13 -98°; S11-C12-C13-C14 -68°; O5 on C6 equatorial; S11 on C10 equatorial", "relative_energy_kj_per_mol": 0.0}
{"conformer": "2", "shape": "F1-C2-O5-C6 180°; C2-O5-C6-C7 142°; C9-C10-S11-C12 -146°; C10-S11-C12-C13 -69°; S11-C12-C13-C14 -142°; O5 on C6 equatorial; S11 on C10 equatorial", "relative_energy_kj_per_mol": 2.0}
{"conformer": "3", "shape": "F1-C2-O5-C6 -177°; C2-O5-C6-C7 106°; C9-C10-S11-C12 -70°; C10-S11-C12-C13 -69°; S11-C12-C13-C14 -140°; O5 on C6 equatorial; S11 on C10 equatorial", "relative_energy_kj_per_mol": 2.4}
{"conformer": "4", "shape": "F1-C2-O5-C6 164°; C2-O5-C6-C7 70°; C9-C10-S11-C12 59°; C10-S11-C12-C13 168°; S11-C12-C13-C14 -68°; O5 on C6 equatorial; S11 on C10 equatorial", "relative_energy_kj_per_mol": 5.4}
{"conformer": "5", "shape": "F1-C2-O5-C6 163°; C2-O5-C6-C7 67°; C9-C10-S11-C12 63°; C10-S11-C12-C13 178°; S11-C12-C13-C14 -64°; O5 on C6 equatorial; S11 on C10 equatorial", "relative_energy_kj_per_mol": 5.7}

FC(F)(F)O[C@H]1CCC[C@]2(Cl)CCCCCS[C@H]12

{"conformer": "1", "shape": "F1-C2-O5-C6 176°; C2-O5-C6-C7 142°; O5 on C6 axial; Cl11 on C10 axial; C12 on C10 equatorial; S17 on C18 axial", "relative_energy_kj_per_mol": 0.0}
{"conformer": "2", "shape": "F1-C2-O5-C6 -59°; C2-O5-C6-C7 96°", "relative_energy_kj_per_mol": 15.0}
{"conformer": "3", "shape": "F1-C2-O5-C6 -177°; C2-O5-C6-C7 97°", "relative_energy_kj_per_mol": 19.2}

FC(F)(F)O[C@H]1CCC[C@@]2(Cl)CCCCCS[C@@H]12

{"conformer": "1", "shape": "F1-C2-O5-C6 58°; C2-O5-C6-C7 140°; O5 on C6 equatorial; Cl11 on C10 axial; C12 on C10 equatorial; S17 on C18 axial", "relative_energy_kj_per_mol": 0.0}
{"conformer": "2", "shape": "F1-C2-O5-C6 60°; C2-O5-C6-C7 144°; O5 on C6 equatorial; Cl11 on C10 axial; C12 on C10 equatorial; S17 on C18 axial", "relative_energy_kj_per_mol": 0.0}
{"conformer": "3", "shape": "F1-C2-O5-C6 -63°; C2-O5-C6-C7 132°; O5 on C6 equatorial; Cl11 on C10 axial; C12 on C10 equatorial; S17 on C18 axial", "relative_energy_kj_per_mol": 10.8}
{"conformer": "4", "shape": "F1-C2-O5-C6 177°; C2-O5-C6-C7 142°; O5 on C6 equatorial; Cl11 on C10 axial; C12 on C10 equatorial; S17 on C18 axial", "relative_energy_kj_per_mol": 16.8}
{"conformer": "5", "shape": "F1-C2-O5-C6 -79°; C2-O5-C6-C7 66°; O5 on C6 equatorial; Cl11 on C10 axial; C12 on C10 equatorial; S17 on C18 axial", "relative_energy_kj_per_mol": 22.5}

FC(F)(F)O[C@H]1CCC[C@H]2[C@H]3NCC[C@H]3CN[C@@H]21

{"conformer": "1", "shape": "F1-C2-O5-C6 -176°; C2-O5-C6-C7 101°; O5 on C6 equatorial; C11 on C10 equatorial; N17 on C18 equatorial; C9 on C10 equatorial; N12 on C11 axial; C14 on C15 equatorial; C6 on C18 equatorial", "relative_energy_kj_per_mol": 0.0}
{"conformer": "2", "shape": "F1-C2-O5-C6 44°; C2-O5-C6-C7 71°; O5 on C6 equatorial; C11 on C10 equatorial; N17 on C18 equatorial; C9 on C10 equatorial; N12 on C11 axial; C14 on C15 equatorial; C6 on C18 equatorial", "relative_energy_kj_per_mol": 2.9}
{"conformer": "3", "shape": "F1-C2-O5-C6 -59°; C2-O5-C6-C7 110°; O5 on C6 equatorial; C11 on C10 equatorial; N17 on C18 equatorial; C9 on C10 equatorial; N12 on C11 axial; C14 on C15 equatorial; C6 on C18 equatorial", "relative_energy_kj_per_mol": 8.9}

FC(F)(F)O[C@H]1CCC[C@H]2[C@H]3NCC[C@@H]3CN[C@@H]21

{"conformer": "1", "shape": "F1-C2-O5-C6 -175°; C2-O5-C6-C7 104°", "relative_energy_kj_per_mol": 0.0}
{"conformer": "2", "shape": "F1-C2-O5-C6 64°; C2-O5-C6-C7 101°", "relative_energy_kj_per_mol": 0.1}
{"conformer": "3", "shape": "F1-C2-O5-C6 45°; C2-O5-C6-C7 73°", "relative_energy_kj_per_mol": 2.8}
{"conformer": "4", "shape": "F1-C2-O5-C6 -60°; C2-O5-C6-C7 113°", "relative_energy_kj_per_mol": 9.9}
{"conformer": "5", "shape": "F1-C2-O5-C6 74°; C2-O5-C6-C7 -42°", "relative_energy_kj_per_mol": 11.9}

FC(F)(F)O[C@H]1CCC[C@H]2[C@@H]1NC[C@H]1CCN[C@H]12

{"conformer": "1", "shape": "F1-C2-O5-C6 -61°; C2-O5-C6-C7 123°", "relative_energy_kj_per_mol": 0.0}
{"conformer": "2", "shape": "F1-C2-O5-C6 -63°; C2-O5-C6-C7 128°", "relative_energy_kj_per_mol": 0.8}
{"conformer": "3", "shape": "F1-C2-O5-C6 63°; C2-O5-C6-C7 97°", "relative_energy_kj_per_mol": 3.1}
{"conformer": "4", "shape": "F1-C2-O5-C6 -79°; C2-O5-C6-C7 67°", "relative_energy_kj_per_mol": 4.7}